# Reaction enthalpies from bond strengths (calculated, isolated molecules, 298.15 K, bond dissociation enthalpies in kJ/mol, from a machine-learned potential, ±1.9 kJ/mol)

CC=NCB(O)O + hydrogen chloride, Cl → chloromethane, CCl + C=NCB(O)O: ΔH 55.7 kJ/mol
  broken: C-C in CC=NCB(O)O 380.1, Cl-H in hydrogen chloride, Cl 431.1
  formed: C-Cl in chloromethane, CCl 349.7, C-H in C=NCB(O)O 405.8

CNc1cn[nH]c1 + hydrogen fluoride, F → CNF + c1cn[nH]c1: ΔH 201.8 kJ/mol
  broken: N-C in CNc1cn[nH]c1 432.3, F-H in hydrogen fluoride, F 570.3
  formed: N-F in CNF 295.8, C-H in c1cn[nH]c1 505.0